## Computed enthalpies of isomers (gas phase, 298.15 K)

### C5H7F3N3OP (±0.6 kcal/mol)

isomer: enthalpy above the lowest of these (kcal/mol)
- C[P@](COC(F)F)c1nnc(F)[nH]1: 0.5
- CP(C)c1nn[nH]c1OC(F)(F)F: 0.0

### C11H20S (±0.2 kcal/mol)

- C1CCC[C@H]2CSCC[C@@H]2CC1: 1.4
- C1CCC[C@H]2CSCC[C@H]2CC1: 0.0

### C13H19BrFN3OS (±0.3 kcal/mol)

- O=C(N[C@H]1[C@H](Br)CC[C@@]2(F)S[C@H]12)[C@@]12NCC[C@H]1CCN2: 43.4
- O=C(N[C@H]1[C@H](Br)CC[C@@]2(F)S[C@H]12)[C@@]12NCC[C@@H]1CCN2: 24.8
- O=C(N[C@H]1[C@H](Br)CC[C@]2(F)S[C@H]12)[C@@]12NCC[C@H]1CCN2: 15.5
- O=C(N[C@H]1[C@H](Br)CC[C@]2(F)S[C@H]12)[C@@]12NCC[C@@H]1CCN2: 0.0

### C10H12FNO2S (±0.7 kcal/mol)

- C[S@](=O)CC(=N)OCc1ccc(F)cc1: 38.0
- O=S(=O)(c1ccccc1)[C@H]1CC[C@H](F)N1: 18.2
- O=C(OC1(F)CCCCC1)c1cncs1: 0.0

### C10H12N2O2 (±0.6 kcal/mol)

- C=CN(C)Cc1ccc([N+](=O)[O-])cc1: 77.4
- CN(/C=C/[N+](=O)[O-])Cc1ccccc1: 73.4
- C=C[C@H](N/C=C\c1ccco1)C(N)=O: 23.8
- C=C[C@H](N/C=C\C(N)=O)c1ccco1: 22.5
- NC(=O)CO/C=C\c1ccc(N)cc1: 0.0

### C6H7N3O3 (±0.5 kcal/mol)

- C=CCOc1cc([N+](=O)[O-])n[nH]1: 130.1
- O=[N+]([O-])Cc1cc(/C=N\O)c[nH]1: 124.6
- O/N=C/c1cc(O)cc(NO)n1: 93.5
- COC(=O)c1cc(NO)cnn1: 87.3
- O=C(Nc1ncon1)C1COC1: 75.3
- C=C(C(=O)O)c1onnc1CN: 67.7
- CCOc1ncc(C(=O)O)nn1: 43.6
- COC(=O)n1cnnc1C(C)=O: 40.0
- NCNC(=O)c1ncoc1C=O: 32.2
- COC(=O)c1nc(C(C)=O)n[nH]1: 31.3
- CC(=O)Nc1nccn1C(=O)O: 1.8
- CC(=O)Nc1cn(C(=O)O)cn1: 0.0

### C4H5BF3NO3 (±0.5 kcal/mol)

- OB(O)/N=C/C=C/OC(F)(F)F: 2.7
- N#C[C@](O)(CC(F)(F)F)B(O)O: 0.0

### C9H10ClN3O2S (±0.7 kcal/mol)

- Nc1ccc(/C=N/O)c(SCCl)c1/C=N/O: 15.9
- CN(CC=O)[C@H]1SCOc2nnc(Cl)cc21: 0.0